# Conformers, calculated (gas phase, atoms numbered as in the SMILES, hydrogens last, ±0.4 kJ/mol)

## C(=N\c1ncccc1COc1cccnc1)/c1ccncc1

conformer: shape, ΔE (kJ/mol)
1: C1-N2-C3-N4 -27°; C7-C8-C9-O10 -46°; C8-C9-O10-C11 -72°; C9-O10-C11-C12 -6°; N2-C1-C17-C18 -1°, 0.0
2: C1-N2-C3-N4 -25°; C7-C8-C9-O10 -47°; C8-C9-O10-C11 -72°; C9-O10-C11-C12 -7°; N2-C1-C17-C18 -179°, 0.0
3: C1-N2-C3-N4 23°; C7-C8-C9-O10 23°; C8-C9-O10-C11 74°; C9-O10-C11-C12 0°; N2-C1-C17-C18 180°, 1.2
4: C1-N2-C3-N4 -28°; C7-C8-C9-O10 -19°; C8-C9-O10-C11 -75°; C9-O10-C11-C12 1°; N2-C1-C17-C18 177°, 1.4
5: C1-N2-C3-N4 -24°; C7-C8-C9-O10 0°; C8-C9-O10-C11 179°; C9-O10-C11-C12 2°; N2-C1-C17-C18 176°, 3.1

## c1cc2c(c(CN[C@H]3CN[C@H]4SCCC[C@@H]4C3)c1)CCCC2

1: C4-C5-C6-N7 -57°; C5-C6-N7-C8 -89°; C6-N7-C8-C9 66°, 0.0
2: C4-C5-C6-N7 -69°; C5-C6-N7-C8 180°; C6-N7-C8-C9 159°, 1.4
3: C4-C5-C6-N7 75°; C5-C6-N7-C8 -179°; C6-N7-C8-C9 176°, 5.4
4: C4-C5-C6-N7 -78°; C5-C6-N7-C8 159°; C6-N7-C8-C9 73°, 5.4
5: C4-C5-C6-N7 -64°; C5-C6-N7-C8 -61°; C6-N7-C8-C9 176°, 6.8

## c1cc2c(c(CN[C@H]3CN[C@@H]4SCCC[C@H]4C3)c1)CCCC2

1: C4-C5-C6-N7 -75°; C5-C6-N7-C8 -176°; C6-N7-C8-C9 69°; N7 on C8 equatorial; S12 on C11 equatorial; C15 on C16 equatorial; N10 on C11 equatorial; C17 on C16 equatorial, 0.0
2: C4-C5-C6-N7 64°; C5-C6-N7-C8 60°; C6-N7-C8-C9 60°; N7 on C8 equatorial; S12 on C11 equatorial; C15 on C16 equatorial; N10 on C11 equatorial; C17 on C16 equatorial, 1.7
3: C4-C5-C6-N7 -81°; C5-C6-N7-C8 -59°; C6-N7-C8-C9 169°; N7 on C8 equatorial; S12 on C11 equatorial; C15 on C16 equatorial; N10 on C11 equatorial; C17 on C16 equatorial, 3.5
4: C4-C5-C6-N7 172°; C5-C6-N7-C8 177°; C6-N7-C8-C9 68°; N7 on C8 equatorial; S12 on C11 equatorial; C15 on C16 equatorial; N10 on C11 equatorial; C17 on C16 equatorial, 4.4
5: C4-C5-C6-N7 161°; C5-C6-N7-C8 -62°; C6-N7-C8-C9 174°; N7 on C8 equatorial; S12 on C11 equatorial; C15 on C16 equatorial; N10 on C11 equatorial; C17 on C16 equatorial, 6.0

## CC(=O)c1cccc(F)c1OC(F)F

1: C1-C2-C4-C5 -159°; C8-C10-O11-C12 -72°; C10-O11-C12-F13 -73°, 0.0
2: C1-C2-C4-C5 -148°; C8-C10-O11-C12 -91°; C10-O11-C12-F13 55°, 1.3
3: C1-C2-C4-C5 21°; C8-C10-O11-C12 98°; C10-O11-C12-F13 -2°, 10.5

## COC(=O)[C@H]1C[N@]1SC

1: C1-O2-C3-O4 0°; O2-C3-C5-C6 159°; C6-N7-S8-C9 -164°, 0.0
2: C1-O2-C3-O4 2°; O2-C3-C5-C6 -23°; C6-N7-S8-C9 -161°, 1.0
3: C1-O2-C3-O4 0°; O2-C3-C5-C6 157°; C6-N7-S8-C9 105°, 1.9
4: C1-O2-C3-O4 0°; O2-C3-C5-C6 156°; C6-N7-S8-C9 112°, 2.0
5: C1-O2-C3-O4 -1°; O2-C3-C5-C6 66°; C6-N7-S8-C9 -164°, 13.4